Computed reaction energies (isolated molecules, 298.15 K, ±4 kJ/mol)

reaction: heat of reaction (kJ/mol)
- C#Cc1cccc(C(=O)NCC(=O)OC)c1 + O (water) → C#Cc1cccc(C(=O)O)c1 + COC(=O)CN: 23
- C#Cc1cccc(C(=O)NCC(=O)OC)c1 + C (methane) → C#Cc1cccc(C(=O)NC)c1 + COC(C)=O (methyl acetate): 17
- C#Cc1cccc(C(=O)NCC(=O)OC)c1 + ClCl (chlorine) → C#Cc1cccc(C(=O)NCC(=O)OC)c1Cl + Cl (hydrogen chloride): -101
- C#Cc1cccc(C(=O)NCC(=O)OC)c1 + O (water) → C#Cc1cccc(C(=O)NCC(=O)O)c1 + CO (methanol): 22
- C#Cc1cccc(C(=O)NCC(=O)OC)c1 + O[N+](=O)[O-] (nitric acid) → C#Cc1cc(C(=O)NCC(=O)OC)ccc1[N+](=O)[O-] + O (water): -102
- C#Cc1cccc(C(=O)NCC(=O)OC)c1 + C (methane) → C#C (acetylene) + COC(=O)CNC(=O)c1cccc(C)c1: 32
- C#Cc1cccc(C(=O)NCC(=O)OC)c1 + ClCl (chlorine) → C#Cc1cccc(C(=O)NCC(=O)OCCl)c1 + Cl (hydrogen chloride): -115
- C#Cc1cccc(C(=O)NCC(=O)OC)c1 + [H][H] (hydrogen) → C=Cc1cccc(C(=O)NCC(=O)OC)c1: -172
- C#Cc1cccc(C(=O)NCC(C)(C)C)c1 + C (methane) → C#C (acetylene) + Cc1cccc(C(=O)NCC(C)(C)C)c1: 32
- C#Cc1cccc(C(=O)NCC(C)(C)C)c1 + ClCl (chlorine) → C#Cc1cccc(C(=O)NC(Cl)C(C)(C)C)c1 + Cl (hydrogen chloride): -129
- C#Cc1cccc(C(=O)NCC(C)(C)C)c1 + ClCl (chlorine) → C#Cc1cccc(C(=O)NCC(C)(C)CCl)c1 + Cl (hydrogen chloride): -125
- C#Cc1cccc(C(=O)NCC(C)(C)C)c1 + ClCl (chlorine) → C#Cc1cccc(C(=O)NCC(C)(C)C)c1Cl + Cl (hydrogen chloride): -109
- C#Cc1cccc(C(=O)NCC(C)(C)C)c1 + O[N+](=O)[O-] (nitric acid) → C#Cc1cc(C(=O)NCC(C)(C)C)ccc1[N+](=O)[O-] + O (water): -103
- C#Cc1cccc(C(=O)NCC(C)(C)C)c1 + C (methane) → C#Cc1cccc(C(=O)NC)c1 + CC(C)(C)C (neopentane): 21
- C#Cc1cccc(C(=O)NCC(C)(C)C)c1 + O[N+](=O)[O-] (nitric acid) → C#Cc1ccc([N+](=O)[O-])c(C(=O)NCC(C)(C)C)c1 + O (water): -104
- C#Cc1cccc(C(=O)NCC(C)(C)C)c1 + ClCl (chlorine) → C#Cc1cc(Cl)cc(C(=O)NCC(C)(C)C)c1 + Cl (hydrogen chloride): -120
- C#Cc1cccc(C(=O)NCC(F)(F)F)c1 + O[N+](=O)[O-] (nitric acid) → C#Cc1ccc([N+](=O)[O-])c(C(=O)NCC(F)(F)F)c1 + O (water): -102
- C#Cc1cccc(C(=O)NCC(F)(F)F)c1 + [H][H] (hydrogen) → C=Cc1cccc(C(=O)NCC(F)(F)F)c1: -172
- C#Cc1cccc(C(=O)NCC(F)(F)F)c1 + C (methane) → C#Cc1cccc(C(=O)NC)c1 + CC(F)(F)F: 2
- C#Cc1cccc(C(=O)NCC(F)(F)F)c1 + ClCl (chlorine) → C#Cc1cccc(C(=O)NC(Cl)C(F)(F)F)c1 + Cl (hydrogen chloride): -108
- C#Cc1cccc(C(=O)NCC(F)(F)F)c1 + ClCl (chlorine) → C#Cc1cccc(C(=O)NCC(F)(F)F)c1Cl + Cl (hydrogen chloride): -107
- C#Cc1cccc(C(=O)NCC(F)(F)F)c1 + O (water) → C#Cc1cccc(C(=O)O)c1 + NCC(F)(F)F: 11
- C#Cc1cccc(C(=O)NCC(F)(F)F)c1 + O[N+](=O)[O-] (nitric acid) → C#Cc1cc(C(=O)NCC(F)(F)F)ccc1[N+](=O)[O-] + O (water): -100
- C#Cc1cccc(C(=O)NCC(F)(F)F)c1 + ClCl (chlorine) → C#Cc1cc(Cl)cc(C(=O)NCC(F)(F)F)c1 + Cl (hydrogen chloride): -118